Vibrations, calculated (isolated molecules, harmonic):

CC(C)/C=C\CC=O, C7H12O

Frequencies (harmonic, cm-1): 28, 52, 74, 176, 201, 229, 257, 321, 343, 416, 490, 545, 604, 756, 813, 842, 934, 944, 976, 1000, 1001, 1036, 1078, 1138, 1165, 1201, 1225, 1270, 1296, 1349, 1353, 1400, 1417, 1421, 1439, 1480, 1493, 1497, 1509, 1516, 1699, 1775, 2928, 3029, 3030, 3056, 3066, 3102, 3109, 3116, 3119, 3121, 3130, 3174
Zero-point energy: 4.757 eV
Entropy at 298.15 K (vibrations below 60 cm^-1 counted as 60): 404.4 J/(mol K)
Rotational constants (GHz): 2.918, 1.293, 1.084

C[C@@H](C=O)/C=C/C#N, C6H7NO

Frequencies (harmonic, cm-1): 58, 77, 121, 147, 213, 254, 320, 352, 377, 511, 552, 677, 832, 845, 939, 952, 993, 1007, 1095, 1142, 1176, 1253, 1323, 1328, 1354, 1408, 1427, 1500, 1501, 1683, 1783, 2279, 2934, 3027, 3055, 3136, 3143, 3163, 3188
Zero-point energy: 3.169 eV
Entropy at 298.15 K (vibrations below 60 cm^-1 counted as 60): 388.8 J/(mol K)
Rotational constants (GHz): 5.296, 0.881, 0.808

C[C@@H](C=O)/C=C\C#N, C6H7NO

Frequencies (harmonic, cm-1): 19, 81, 115, 182, 237, 258, 306, 366, 401, 576, 632, 724, 767, 826, 919, 944, 958, 991, 1084, 1118, 1169, 1241, 1299, 1338, 1405, 1413, 1437, 1504, 1509, 1677, 1782, 2273, 2932, 3039, 3043, 3121, 3138, 3192, 3215
Zero-point energy: 3.176 eV
Entropy at 298.15 K (vibrations below 60 cm^-1 counted as 60): 383.7 J/(mol K)
Rotational constants (GHz): 3.845, 1.191, 1.067